# Reaction energies, calculated (isolated molecules, 298.15 K, from a machine-learned potential, ±4 kJ/mol)

reaction: type | ΔH (kJ/mol)
FC1CCCC(Cl)(Cc2ccccc2)O1 + Cl -> FC1CCCC(Cc2ccccc2)O1 + ClCl: reverse of the chlorination of a saturated carbon | 133.8
O=[N+]([O-])c1cccc(CC2CCCC(F)O2)c1 + O -> FC1CCCC(Cc2ccccc2)O1 + O[N+](=O)[O-]: reverse of the nitration of the aromatic ring with nitric acid | 128.8
FC1CCCC(Cc2ccccc2Cl)O1 + Cl -> FC1CCCC(Cc2ccccc2)O1 + ClCl: reverse of the chlorination of the aromatic ring | 124.3
FC1(Cl)CCCC(Cc2ccccc2)O1 + Cl -> FC1CCCC(Cc2ccccc2)O1 + ClCl: reverse of the chlorination of a saturated carbon | 135.0
O=[N+]([O-])c1ccccc1CC1CCCC(F)O1 + O -> FC1CCCC(Cc2ccccc2)O1 + O[N+](=O)[O-]: reverse of the nitration of the aromatic ring with nitric acid | 117.0
FC1CCCC(Cc2ccc(Cl)cc2)O1 + Cl -> FC1CCCC(Cc2ccccc2)O1 + ClCl: reverse of the chlorination of the aromatic ring | 122.1
CC1CCCC(F)O1 + Cc1ccccc1 -> FC1CCCC(Cc2ccccc2)O1 + C: reverse of the exchange of groups with methane | -12.5